## Isomers, computed (isolated molecules, 298.15 K)

### C5H8O2S (±0.008 eV)

isomer: enthalpy above the lowest of these (eV)
C=C[C@H]1O[C@@H]1[S@](C)=O: 0.000
C=C[C@H]1O[C@@H]1[S@@](C)=O: 0.051
C=C[C@H]1O[C@H]1[S@](C)=O: 0.091
C=C[C@H]1O[C@H]1[S@@](C)=O: 0.093

### C12H18NO2P (±0.011 eV)

C[C@H]1[C@H](C=O)[C@]1(N(C)c1ccoc1)P(C)C: 0.000
C[C@H]1[C@H](C=O)[C@@]1(N(C)c1ccoc1)P(C)C: 0.008
C[C@H]1[C@@H](C=O)[C@]1(N(C)c1ccoc1)P(C)C: 0.047
C[C@H]1[C@@H](C=O)[C@@]1(N(C)c1ccoc1)P(C)C: 0.081

### C11H21N5S (±0.012 eV)

CN(C)[C@H]1CN[C@H](/N=N/[C@H]2N[C@H]3SCC[C@@H]23)C1: 0.000
CN(C)[C@H]1CN[C@H](/N=N/[C@H]2N[C@@H]3SCC[C@@H]23)C1: 1.124

### C2H7OPS (±0.007 eV)

C[P@H][S@](C)=O: 0.000
C[P@H][S@@](C)=O: 0.024

### C15H23NO (±0.03 eV)

CC(C)CC(=O)Nc1cccc(C(C)(C)C)c1: 0.000
CN(CC(C)(C)C)C(=O)CCc1ccccc1: 0.393
CN(CCc1ccccc1)C(=O)CC(C)(C)C: 0.396
C#C[C@H]1CCC[C@H]2[C@H]1OC[C@H]1CCN[C@H](C)[C@@H]12: 2.521

### C11H10ClN (±0.02 eV)

NCc1ccc2cccc(Cl)c2c1: 0.000
NCc1cccc2ccc(Cl)cc12: 0.030
Cc1ccc(-c2ccc(Cl)cc2)[nH]1: 0.138
Cc1ccc(-c2ccc(Cl)[nH]2)cc1: 0.276
Clc1ccc(Cc2ccccc2)[nH]1: 0.458
Clc1cccc2cc(C3CC3)[nH]c12: 0.813
N#CC/C=C/c1cccc(CCl)c1: 0.908
Clc1ccc2c(C3CC3)c[nH]c2c1: 0.915
C=C[C@H](Cl)Cc1ccc(C#N)cc1: 0.939
Clc1cc2cccc(C3CC3)c2[nH]1: 0.954
Clc1c[nH]c2cc(C3CC3)ccc12: 1.008
C=C[C@H](C#N)Cc1ccc(Cl)cc1: 1.052